Tautomers (computed, isolated molecules, 298.15 K, ±0.6 kcal/mol):

| tautomer A | tautomer B | ΔH (A to B) (kcal/mol) | ΔG (A to B) (kcal/mol) | B at equilibrium (%) |
| --- | --- | --- | --- | --- |
| O=[N+]([O-])C1CCN([N+](=O)[O-])C1 | O=[N+]([O-])N1CCC(=[N+]([O-])O)C1 | 11.2 | 10.6 | <1 |
| O=[N+]([O-])C1CCN(c2ccccc2)C1 | [O-][N+](O)=C1CCN(c2ccccc2)C1 | 10.8 | 10.4 | <1 |